# Geometry (calculated, gas phase, Å, at the energy minimum)

21
C7H12OS
H -0.209 2.153 -1.788
H 2.869 2.005 1.177
C 3.017 1.102 0.600
C 2.001 0.511 -0.030
H -0.904 0.313 1.514
H -2.127 1.372 -0.376
S -0.150 -1.636 0.435
C -0.154 1.157 -1.358
H -2.520 -1.828 0.210
O 0.032 -1.996 -0.996
C 0.605 1.030 -0.012
C -0.556 0.121 0.498
H -1.749 -3.310 0.829
H 0.236 0.453 -2.090
H -1.954 -0.175 -1.238
C -1.426 0.599 -0.686
C -1.781 -2.226 0.902
H 2.174 -0.390 -0.609
H -1.996 -1.927 1.926
H 0.572 1.970 0.540
H 4.019 0.701 0.551

Structure: C=C[C@H]1CC[C@H]1[S@@](C)=O

21
C7H12OS
H -3.681 -1.803 -1.080
C 0.088 0.345 0.383
S 0.750 -0.804 1.602
H -0.614 1.011 0.888
O 1.786 -1.604 0.902
H 2.149 -0.095 3.361
C -0.536 -0.339 -0.860
H -0.011 -1.279 -1.039
C -2.605 -1.712 -1.065
H -0.593 1.612 -1.847
H 0.529 0.505 -2.667
C 1.083 1.070 -0.544
C 0.107 0.789 -1.707
H 0.910 1.134 2.994
C 1.625 0.432 2.568
H 1.324 2.104 -0.312
H 1.994 0.481 -0.639
H 2.339 0.939 1.922
H -2.024 -2.617 -1.191
C -2.007 -0.532 -0.897
H -2.614 0.360 -0.771

Structure: C=C[C@H]1CC[C@@H]1[S@](C)=O

20
C7H12S
H -1.018 2.788 0.357
H 1.050 -1.197 0.316
H 0.830 -2.309 -1.896
S -1.207 -1.798 0.809
H -0.970 0.085 2.300
H 0.132 -1.242 2.735
C -0.868 -0.994 2.387
H 1.683 1.344 0.322
H 1.673 0.060 -1.967
C 0.159 -1.490 -1.650
H 0.207 0.397 -2.910
C 0.086 -1.050 -0.177
H 0.574 3.354 1.108
C 0.589 -0.049 -1.995
H -0.836 -1.708 -2.036
H -1.102 0.652 -0.807
C 0.031 2.605 0.550
H -1.596 -1.366 3.103
C 0.628 1.495 0.113
C -0.045 0.422 -0.661

Structure: C=C[C@H]1CC[C@@H]1SC

26
C12H13Cl
C -1.423 1.738 2.629
C 0.632 -0.044 -0.768
H 3.120 -1.299 -2.729
H -3.320 -0.725 0.224
C 1.270 -0.832 -1.725
H 0.701 -1.571 -2.274
C 1.388 0.897 -0.068
C 2.747 1.051 -0.314
H -2.578 1.697 0.886
C -0.834 -0.199 -0.503
H -1.401 0.515 -1.108
H 0.910 1.516 0.680
Cl 5.051 0.436 -1.586
C -2.399 -1.195 0.569
H -2.638 -1.951 1.312
H -0.788 -2.371 -0.327
C -1.834 1.183 1.489
H -1.813 2.686 2.970
H -0.685 1.249 3.253
H 3.333 1.777 0.231
C -1.354 -0.120 0.960
C -1.493 -1.591 -0.615
H -0.607 -0.551 1.630
C 3.355 0.255 -1.275
H -1.966 -1.863 -1.556
C 2.628 -0.688 -1.986

Structure: C=C[C@H]1CC[C@@H]1c1ccc(Cl)cc1

26
C12H14
C 1.873 0.701 -1.067
C -0.659 1.899 0.039
H 0.052 1.886 0.860
H 0.447 -0.581 -2.061
C -0.592 -2.743 2.063
C -1.190 -1.321 0.211
H -1.014 1.346 -1.979
C 0.531 -0.059 -1.105
H -1.949 -0.885 -0.426
H 1.240 1.866 -2.812
C -0.202 1.317 -1.253
H 2.155 -1.302 0.702
C 0.745 -2.422 1.866
C 1.159 1.898 -1.727
H 2.166 0.931 -0.042
H 2.721 0.261 -1.587
H -2.604 -2.430 1.378
H -2.601 2.452 -0.558
H -2.149 2.850 1.189
H -0.880 -3.415 2.859
C -1.865 2.430 0.236
H 1.504 -2.848 2.507
C 1.111 -1.548 0.846
H 1.411 2.896 -1.377
C -1.561 -2.189 1.230
C 0.151 -0.989 0.006

Structure: C=C[C@H]1CC[C@H]1c1ccccc1

26
C12H14
C -1.986 0.991 1.412
C -1.043 1.233 0.289
C 0.826 -0.579 -0.126
H -0.416 3.184 1.044
H -0.998 -1.552 0.448
H -0.999 3.304 -0.629
H 2.737 0.090 -0.836
H 0.919 1.871 -1.389
H -3.826 0.272 2.149
H -3.542 0.066 0.334
C 0.432 0.759 0.422
H -1.654 1.328 2.390
H -0.340 -3.753 -0.452
H 1.864 -4.043 -1.542
C 1.577 -3.079 -1.145
C 0.338 -2.915 -0.533
C 2.440 -1.994 -1.248
H 3.403 -2.112 -1.725
H -1.458 0.856 -0.648
C -0.487 2.665 0.088
H 1.776 2.543 0.014
C 0.866 2.046 -0.315
C -3.181 0.412 1.294
C -0.033 -1.674 -0.026
C 2.064 -0.754 -0.744
H 0.723 0.834 1.474

Structure: C=C[C@H]1CC[C@@H]1c1ccccc1